Reaction enthalpies from bond strengths (calculated, isolated molecules, 298.15 K, bond dissociation enthalpies in kJ/mol, from a machine-learned potential, ±2 kJ/mol)

FCCCC1CCC1 + Br (hydrogen bromide) -> BrCCC1CCC1 + CF (fluoromethane); broken C-C in FCCCC1CCC1 385, Br-H in Br (hydrogen bromide) 365; formed C-Br in BrCCC1CCC1 300, C-H in CF (fluoromethane) 423; ΔH 750 - 723 = 27 kJ/mol